Electron affinities of radicals, calculated (isolated molecules, 298.15 K, from a machine-learned potential, ±0.4 kcal/mol):

radical: anion | electron affinity (kcal/mol)
C=NC[CH]C(C)=O: C=NC[CH-]C(C)=O | 45.0
[CH2]C(=O)CCN=C: C=NCCC([CH2-])=O | 46.1
C=NCC[O]: C=NCC[O-] | 47.1
C=NC[O]: C=NC[O-] | 52.5
[CH2]C(=O)OCN=C: C=NCOC([CH2-])=O | 48.3